Bond strengths of O=C(O)CC(=O)NO, computed (isolated molecules, 298.15 K, some bonds left out, ±0.02 eV)

| bond | radicals formed | bond dissociation enthalpy (eV) |
| --- | --- | --- |
| O-H | [O]C(=O)CC(=O)NO + [H] (hydrogen atom) | 4.877 |
| C-O | O=[C]CC(=O)NO + [OH] (hydroxyl radical) | 4.803 |
| C-H | O=C(O)[CH]C(=O)NO + [H] (hydrogen atom) | 3.998 |
| C-C | O=[C]O + [CH2]C(=O)NO | 3.843 |
| N-H | O=C(O)CC(=O)[N]O + [H] (hydrogen atom) | 3.824 |
| C-N | O=[C]CC(=O)O + [NH]O | 3.521 |
| O-H | [O]NC(=O)CC(=O)O + [H] (hydrogen atom) | 3.495 |
| N-O | [NH]C(=O)CC(=O)O + [OH] (hydroxyl radical) | 3.146 |